Distorted molecules, computed positions (Å) and forces (eV/Å, ±0.009). Atoms in the order of the SMILES, hydrogens last

**N#Cc1ncccc1CO**

Energy above the relaxed shape: 0.158 eV

N1: at (-3.070, 1.346, 0.921); force (-0.013, 0.016, 0.003)
C2: at (-2.203, 0.593, 0.778); force (0.001, 0.001, -0.003)
C3: at (-1.070, -0.272, 0.551); force (-0.009, -0.027, 0.003)
N4: at (-1.184, -1.530, 0.988); force (-0.031, 0.117, -0.019)
C5: at (-0.142, -2.332, 0.780); force (0.459, 3.516, -1.286)
C6: at (1.025, -1.919, 0.144); force (-0.060, 0.097, -0.003)
C7: at (1.122, -0.609, -0.302); force (0.044, 0.011, -0.010)
C8: at (0.050, 0.252, -0.099); force (0.011, -0.026, 0.012)
C9: at (0.072, 1.684, -0.550); force (-0.022, 0.027, -0.020)
O10: at (1.322, 1.946, -1.158); force (0.002, -0.034, 0.011)
H11: at (-0.239, -3.265, 1.109); force (-0.395, -3.691, 1.309)
H12: at (1.839, -2.614, 0.003); force (0.020, -0.024, -0.003)
H13: at (2.008, -0.244, -0.798); force (-0.018, -0.004, 0.002)
H14: at (-0.093, 2.336, 0.313); force (0.003, -0.009, -0.008)
H15: at (-0.752, 1.853, -1.250); force (0.010, -0.004, 0.018)
H16: at (1.324, 2.856, -1.456); force (-0.002, 0.033, -0.007)

**COP(=O)(COC(C)=O)OC**

Energy above the relaxed shape: 7.299 eV

C1: at (1.082, 0.327, 3.330); force (3.841, 1.802, -1.607)
O2: at (1.470, 0.169, 1.862); force (3.918, 0.644, 5.490)
P3: at (0.394, 0.001, 0.885); force (-1.964, 6.253, -5.791)
O4: at (-0.554, 1.134, 0.709); force (0.471, -0.791, 0.247)
C5: at (1.324, -0.220, -0.641); force (4.903, 5.721, -0.252)
O6: at (1.052, 0.742, -1.751); force (-3.468, -2.742, 1.083)
C7: at (-0.344, 0.195, -2.232); force (14.686, 29.195, -12.180)
C8: at (-0.675, 1.186, -3.467); force (-3.511, 0.194, 10.537)
O9: at (-0.704, -0.691, -1.945); force (-12.014, -27.001, 9.413)
O10: at (-0.242, -1.233, 1.302); force (-3.183, -6.843, 1.609)
C11: at (-1.572, -1.684, 0.890); force (0.817, 5.310, -5.523)
H12: at (0.748, -0.592, 3.669); force (-1.553, -1.354, 0.491)
H13: at (2.077, 0.475, 3.888); force (-1.458, 0.100, -1.109)
H14: at (0.508, 1.246, 3.324); force (-0.529, -0.431, 0.598)
H15: at (1.539, -1.154, -1.005); force (0.091, -2.384, -0.732)
H16: at (2.461, 0.332, -0.483); force (-2.813, -2.070, 0.493)
H17: at (0.060, 1.592, -3.894); force (5.989, 2.250, -3.616)
H18: at (-1.035, 2.086, -2.735); force (0.078, -1.761, -2.035)
H19: at (-1.414, 0.739, -3.930); force (-3.560, -1.559, -2.846)
H20: at (-1.967, -2.177, 1.686); force (-1.050, -2.098, 1.534)
H21: at (-2.107, -0.602, 0.789); force (0.576, -2.680, 0.193)
H22: at (-1.520, -2.054, -0.317); force (-0.266, 0.244, 4.001)